Conformers, computed (gas phase, atoms numbered as in the SMILES, hydrogens last, machine-learned potential, ±0.1 kcal/mol):

N#C[C@@H](C=O)/C=C\CCO:

conformer,shape,ΔE (kcal/mol)
1,C2-C3-C4-O5 152°; C2-C3-C6-C7 124°; C6-C7-C8-C9 89°; C7-C8-C9-O10 -66°; C8-C9-O10-H19 74°; hydrogen bond O10-H···O5 2.15 Å,0.00
2,C2-C3-C4-O5 -136°; C2-C3-C6-C7 160°; C6-C7-C8-C9 118°; C7-C8-C9-O10 -59°; C8-C9-O10-H19 -59°; hydrogen bond O10-H···O5 2.20 Å,1.39
3,C2-C3-C4-O5 128°; C2-C3-C6-C7 125°; C6-C7-C8-C9 85°; C7-C8-C9-O10 -72°; C8-C9-O10-H19 157°,1.93
4,C2-C3-C4-O5 137°; C2-C3-C6-C7 115°; C6-C7-C8-C9 -84°; C7-C8-C9-O10 70°; C8-C9-O10-H19 -165°,2.31
5,C2-C3-C4-O5 -136°; C2-C3-C6-C7 161°; C6-C7-C8-C9 116°; C7-C8-C9-O10 61°; C8-C9-O10-H19 -179°,2.40

N#C[C@@H](C=O)/C=C/CO:

conformer,shape,ΔE (kcal/mol)
1,C2-C3-C4-O5 -138°; C2-C3-C6-C7 -7°; C6-C7-C8-O9 1°; C7-C8-O9-H16 -180°,0.00
2,C2-C3-C4-O5 -139°; C2-C3-C6-C7 -7°; C6-C7-C8-O9 -3°; C7-C8-O9-H16 -72°,0.24
3,C2-C3-C4-O5 149°; C2-C3-C6-C7 2°; C6-C7-C8-O9 -123°; C7-C8-O9-H16 58°,1.21
4,C2-C3-C4-O5 -131°; C2-C3-C6-C7 133°; C6-C7-C8-O9 4°; C7-C8-O9-H16 72°,1.47
5,C2-C3-C4-O5 135°; C2-C3-C6-C7 120°; C6-C7-C8-O9 -119°; C7-C8-O9-H16 60°,1.55